**Acidities (computed, isolated molecules, 298.15 K, machine-learned potential, ±2 kJ/mol)**

**SCC=CC1CC1**

ion formed: atom, deprotonation enthalpy (kJ/mol)
[S-]CC=CC1CC1: S, 1474

**O=C1CCC(Br)CC1Br**

O=C1CCC(Br)C[C-]1Br: C, 1462
O=C1[CH-]CC(Br)CC1Br: C, 1469

**OCC1CCC(Br)C1**

[O-]CC1CCC(Br)C1: O, 1532

**NC(=O)C1C(=O)NC1CC(=O)O**

NC(=O)C1C(=O)NC1CC(=O)[O-]: O, 1372
NC(=O)[C-]1C(=O)NC1CC(=O)O: C, 1400
NC(=O)C1C(=O)[N-]C1CC(=O)O: N, 1403
NC(=O)C1C(=O)NC1[CH-]C(=O)O: C, 1462

**O=S(=O)(O)Oc1ccc(CO)cc1**

O=S(=O)([O-])Oc1ccc(CO)cc1: O, 1270
O=S(=O)(O)Oc1ccc(C[O-])cc1: O, 1501